# Hydrolysis of the C(=O)-O bond with O by substituent (computed, isolated molecules, 298.15 K, machine-learned potential, ±0.03 eV)

| substituent | molecule | product | reaction enthalpy (eV) |
| --- | --- | --- | --- |
| amino | NCOC(=O)c1cccc(N)c1 | NCO + Nc1cccc(C(=O)O)c1 | 0.171 |
| fluoro | NCOC(=O)c1cccc(F)c1 | NCO + O=C(O)c1cccc(F)c1 | 0.184 |
| carboxy | NCOC(=O)c1cccc(C(=O)O)c1 | NCO + O=C(O)c1cccc(C(=O)O)c1 | 0.186 |
| trifluoromethyl | NCOC(=O)c1cccc(C(F)(F)F)c1 | NCO + O=C(O)c1cccc(C(F)(F)F)c1 | 0.191 |
| aminomethyl | NCOC(=O)c1cccc(CN)c1 | NCO + NCc1cccc(C(=O)O)c1 | 0.219 |
| isopropyl | CC(C)c1cccc(C(=O)OCN)c1 | CC(C)c1cccc(C(=O)O)c1 + NCO | 0.230 |
| carbamoyl | NCOC(=O)c1cccc(C(N)=O)c1 | NC(=O)c1cccc(C(=O)O)c1 + NCO | 0.231 |
| acetyl | CC(=O)c1cccc(C(=O)OCN)c1 | CC(=O)c1cccc(C(=O)O)c1 + NCO | 0.243 |